Calculated bond strengths (isolated molecules, 298.15 K, machine-learned potential, ±0.02 eV)

FC(F)(F)C1CCCC(S)C1

| bond | radicals formed | bond dissociation enthalpy (eV) |
| --- | --- | --- |
| C-F | fluorine atom ([F]) + F[C](F)C1CCCC(S)C1 | 5.541 |
| C-C | F[C](F)F + SC1C[CH]CCC1 | 4.352 |
| C-S | FC(F)(F)C1C[CH]CCC1 + sulfanyl radical ([SH]) | 3.233 |
| C-H | FC(F)(F)[C]1CCCC(S)C1 + hydrogen atom ([H]) | 4.326 |
| C-H | FC(F)(F)C1[CH]CCC(S)C1 + hydrogen atom ([H]) | 4.344 |
| C-H | FC(F)(F)C1C[CH]CC(S)C1 + hydrogen atom ([H]) | 4.304 |
| C-H | FC(F)(F)C1CC[CH]C(S)C1 + hydrogen atom ([H]) | 4.281 |
| C-H | FC(F)(F)C1CCC[C](S)C1 + hydrogen atom ([H]) | 4.041 |
| S-H | FC(F)(F)C1CCCC([S])C1 + hydrogen atom ([H]) | 3.806 |
| C-H | FC(F)(F)C1[CH]C(S)CCC1 + hydrogen atom ([H]) | 4.307 |

FC1CCCC(C(F)(F)F)C1

| bond | radicals formed | bond dissociation enthalpy (eV) |
| --- | --- | --- |
| C-F | fluorine atom ([F]) + FC(F)(F)C1C[CH]CCC1 | 4.972 |
| C-C | FC1C[CH]CCC1 + F[C](F)F | 4.337 |
| C-F | F[C](F)C1CCCC(F)C1 + fluorine atom ([F]) | 5.518 |
| C-H | F[C]1CCCC(C(F)(F)F)C1 + hydrogen atom ([H]) | 4.263 |
| C-H | FC1[CH]CCC(C(F)(F)F)C1 + hydrogen atom ([H]) | 4.327 |
| C-H | FC1C[CH]CC(C(F)(F)F)C1 + hydrogen atom ([H]) | 4.298 |
| C-H | FC1CC[CH]C(C(F)(F)F)C1 + hydrogen atom ([H]) | 4.317 |
| C-H | FC1CCC[C](C(F)(F)F)C1 + hydrogen atom ([H]) | 4.320 |
| C-H | FC1[CH]C(C(F)(F)F)CCC1 + hydrogen atom ([H]) | 4.371 |

FC1CCCC(S)C1

| bond | radicals formed | bond dissociation enthalpy (eV) |
| --- | --- | --- |
| C-F | fluorine atom ([F]) + SC1C[CH]CCC1 | 4.987 |
| C-S | FC1C[CH]CCC1 + sulfanyl radical ([SH]) | 3.232 |
| C-H | F[C]1CCCC(S)C1 + hydrogen atom ([H]) | 4.276 |
| C-H | FC1[CH]CCC(S)C1 + hydrogen atom ([H]) | 4.346 |
| C-H | FC1C[CH]CC(S)C1 + hydrogen atom ([H]) | 4.311 |
| C-H | FC1CC[CH]C(S)C1 + hydrogen atom ([H]) | 4.302 |
| C-H | FC1CCC[C](S)C1 + hydrogen atom ([H]) | 4.045 |
| S-H | FC1CCCC([S])C1 + hydrogen atom ([H]) | 3.802 |
| C-H | FC1[CH]C(S)CCC1 + hydrogen atom ([H]) | 4.364 |

N#CC1CCCC(C#N)C1

| bond | radicals formed | bond dissociation enthalpy (eV) |
| --- | --- | --- |
| C-C | [C]#N + N#CC1C[CH]CCC1 | 5.167 |
| C-H | N#C[C]1CCCC(C#N)C1 + hydrogen atom ([H]) | 3.955 |
| C-H | N#CC1[CH]CCC(C#N)C1 + hydrogen atom ([H]) | 4.373 |
| C-H | N#CC1C[CH]CC(C#N)C1 + hydrogen atom ([H]) | 4.328 |
| C-H | N#CC1[CH]C(C#N)CCC1 + hydrogen atom ([H]) | 4.414 |